# Tautomeric equilibria, calculated (gas phase, 298.15 K, ±0.3 kcal/mol)

{"tautomer_a": "C=C(O)OC=CON=O", "tautomer_b": "CC(=O)OC=CON=O", "delta_h_a_to_b_kcal_per_mol": -26.3, "delta_g_a_to_b_kcal_per_mol": -26.8, "b_at_equilibrium": ">99"}
{"tautomer_a": "C=CCC(=N)O", "tautomer_b": "C=CCC(N)=O", "delta_h_a_to_b_kcal_per_mol": -10.2, "delta_g_a_to_b_kcal_per_mol": -10.6, "b_at_equilibrium": ">99"}
{"tautomer_a": "C=CC=C(N)O", "tautomer_b": "C=CCC(N)=O", "delta_h_a_to_b_kcal_per_mol": -17.4, "delta_g_a_to_b_kcal_per_mol": -17.6, "b_at_equilibrium": ">99"}
{"tautomer_a": "O=c1cc[nH]cn1", "tautomer_b": "Oc1ccncn1", "delta_h_a_to_b_kcal_per_mol": -8.4, "delta_g_a_to_b_kcal_per_mol": -7.9, "b_at_equilibrium": ">99"}
{"tautomer_a": "O=c1ccnc[nH]1", "tautomer_b": "Oc1ccncn1", "delta_h_a_to_b_kcal_per_mol": 0.5, "delta_g_a_to_b_kcal_per_mol": 0.6, "b_at_equilibrium": 26}
{"tautomer_a": "Cn1nnc(=S)[nH]1", "tautomer_b": "Cn1nnc(S)n1", "delta_h_a_to_b_kcal_per_mol": -23.5, "delta_g_a_to_b_kcal_per_mol": -23.9, "b_at_equilibrium": ">99"}
{"tautomer_a": "CC(Br)N=O", "tautomer_b": "CC(Br)=NO", "delta_h_a_to_b_kcal_per_mol": -18.0, "delta_g_a_to_b_kcal_per_mol": -17.6, "b_at_equilibrium": ">99"}
{"tautomer_a": "CC=C(O)F", "tautomer_b": "CCC(=O)F", "delta_h_a_to_b_kcal_per_mol": -24.1, "delta_g_a_to_b_kcal_per_mol": -23.2, "b_at_equilibrium": ">99"}